Enthalpies of isomers (computed, gas phase, 298.15 K)

C12H14 (±0.5 kcal/mol)

| isomer | relative enthalpy (kcal/mol) |
| --- | --- |
| C1=CC[C@H](c2ccccc2)CC1 | 0.0 |
| C1=C[C@H](c2ccccc2)CCC1 | 0.1 |
| C#CC[C@@H]1C=C[C@H](C(=C)C)C=C1 | 64.5 |
| C#C[C@@H]1C=C[C@@H](C2CCC2)C=C1 | 73.8 |
| C#CC[C@H]1CCC=C[C@@H]1C#CC | 76.7 |

C6H10BrN (±0.18 kcal/mol)

| isomer | relative enthalpy (kcal/mol) |
| --- | --- |
| C=CC/C(CBr)=N\C | 0.0 |
| C=CC/C(CBr)=N/C | 0.7 |

C9H14F2O2 (±0.2 kcal/mol)

| isomer | relative enthalpy (kcal/mol) |
| --- | --- |
| COC(=O)[C@]1(F)CCCC[C@@H](F)C1 | 0.0 |
| COC(=O)[C@]1(F)CCCC[C@H](F)C1 | 0.1 |